Enthalpies of isomers (calculated, isolated molecules, 298.15 K):

**C15H23N3O2S (±0.013 eV)**

isomer: enthalpy above the lowest of these (eV)
- CCO[C@@]1(C#Cc2nnns2)C[C@H](C[C@H](O)C(C)(C)C)C1: 0.026
- CCO[C@@]1(C#Cc2nnns2)C[C@@H](C[C@H](O)C(C)(C)C)C1: 0.000

**C8H13F3N4O2S (±0.03 eV)**

- C[C@H](CN(C)C)ON(c1nnc(O)s1)C(F)(F)F: 0.296
- C[C@H]1N[C@H](C(F)(F)F)[C@@H]2[C@H](N1)SCN[C@H]2[N+](=O)[O-]: 0.000

**C11H14OS (±0.01 eV)**

- S[C@H]1CC[C@@H](Oc2ccccc2)C1: 0.016
- S[C@H]1CC[C@H](Oc2ccccc2)C1: 0.000

**C10H11NO2S (±0.01 eV)**

- C=C(C)/C=N\OC(=O)Cc1cccs1: 0.160
- C=C(C)/C=N/OC(=O)Cc1cccs1: 0.000

**C5H7NO3 (±0.008 eV)**

- C=CC[C@H]1O[C@H]1[N+](=O)[O-]: 0.043
- C=CC[C@H]1O[C@@H]1[N+](=O)[O-]: 0.000

**C9H13N3O (±0.02 eV)**

- CC(C)/C(=N\O)c1cccc(N)n1: 1.341
- N#C[C@H]1NC[C@@H]2C[C@H](C=O)C[C@@H]2N1: 1.046
- CN(C)c1cc(CN)cc(C=O)n1: 0.746
- CC(=O)Nc1ccc(C(C)C)nn1: 0.415
- NCCN(C=O)Cc1ccncc1: 0.395
- NCN(C=O)Cc1ccc(N)cc1: 0.000

**C13H17N3OS2 (±0.013 eV)**

- O=C(Cc1cnns1)N1[C@H]2CCCC[C@H]2[C@H]2CS[C@@H]21: 1.037
- O=C(Cc1cnns1)N1[C@H]2CCCC[C@H]2[C@@H]2CS[C@H]21: 1.013
- O=C(Cc1cnns1)N1[C@H]2CCCC[C@H]2[C@H]2CS[C@H]21: 0.226
- O=C(Cc1cnns1)N1[C@H]2CCCC[C@H]2[C@@H]2CS[C@@H]21: 0.000

**C9H11NO (±0.009 eV)**

- N#CC[C@H]1C=CCC[C@H]1C=O: 0.107
- N#CC[C@H]1C=CCC[C@@H]1C=O: 0.000